# Bond strengths, computed (gas phase, 298.15 K, some bonds left out, ±0.02 eV)

## COC(=O)c1cnon1

{"bond": "C-O", "radicals_formed": "[CH3] (methyl radical) + [O]C(=O)c1cnon1", "bond_dissociation_enthalpy_ev": 3.961}
{"bond": "C-O", "radicals_formed": "C[O] (methoxy radical) + O=[C]c1cnon1", "bond_dissociation_enthalpy_ev": 4.422}
{"bond": "C-C", "radicals_formed": "CO[C]=O + [c]1cnon1", "bond_dissociation_enthalpy_ev": 4.773}
{"bond": "C-H", "radicals_formed": "COC(=O)c1[c]non1 + [H] (hydrogen atom)", "bond_dissociation_enthalpy_ev": 5.249}

## COC(=O)c1cnsc1

{"bond": "C-O", "radicals_formed": "[CH3] (methyl radical) + [O]C(=O)c1cnsc1", "bond_dissociation_enthalpy_ev": 3.861}
{"bond": "C-O", "radicals_formed": "C[O] (methoxy radical) + O=[C]c1cnsc1", "bond_dissociation_enthalpy_ev": 4.385}
{"bond": "C-C", "radicals_formed": "CO[C]=O + [c]1cnsc1", "bond_dissociation_enthalpy_ev": 4.805}
{"bond": "C-H", "radicals_formed": "COC(=O)c1[c]nsc1 + [H] (hydrogen atom)", "bond_dissociation_enthalpy_ev": 4.856}
{"bond": "C-H", "radicals_formed": "COC(=O)c1[c]snc1 + [H] (hydrogen atom)", "bond_dissociation_enthalpy_ev": 5.121}

## COC(=O)c1conn1

{"bond": "C-O", "radicals_formed": "[CH3] (methyl radical) + [O]C(=O)c1conn1", "bond_dissociation_enthalpy_ev": 3.923}
{"bond": "C-H", "radicals_formed": "[CH2]OC(=O)c1conn1 + [H] (hydrogen atom)", "bond_dissociation_enthalpy_ev": 4.325}
{"bond": "C-O", "radicals_formed": "C[O] (methoxy radical) + O=[C]c1conn1", "bond_dissociation_enthalpy_ev": 4.387}
{"bond": "C-C", "radicals_formed": "CO[C]=O + [c]1conn1", "bond_dissociation_enthalpy_ev": 4.948}

## COC(=O)c1ncno1

{"bond": "C-O", "radicals_formed": "[CH3] (methyl radical) + [O]C(=O)c1ncno1", "bond_dissociation_enthalpy_ev": 3.939}
{"bond": "C-H", "radicals_formed": "[CH2]OC(=O)c1ncno1 + [H] (hydrogen atom)", "bond_dissociation_enthalpy_ev": 4.331}
{"bond": "C-O", "radicals_formed": "C[O] (methoxy radical) + O=[C]c1ncno1", "bond_dissociation_enthalpy_ev": 4.408}
{"bond": "C-C", "radicals_formed": "CO[C]=O + [c]1ncno1", "bond_dissociation_enthalpy_ev": 4.635}
{"bond": "C-H", "radicals_formed": "COC(=O)c1n[c]no1 + [H] (hydrogen atom)", "bond_dissociation_enthalpy_ev": 5.183}